Enthalpies of isomers of C7H13O6P (calculated, gas phase, 298.15 K, from a machine-learned potential, ±0.2 kcal/mol)

isomer	relative enthalpy (kcal/mol)
COC(=O)C/C=C/OP(=O)(OC)OC	1.1
COC(=O)C/C=C\OP(=O)(OC)OC	0.0